Bonds broken and formed, computed (isolated molecules, 298.15 K, bond dissociation enthalpies in kcal/mol, ±0.6 kcal/mol):

CC#CCCCCc1ccccc1 + ClCl (chlorine) → ClCc1ccccc1 (chloromethylbenzene) + CC#CCCCCl
Broken: C-C in CC#CCCCCc1ccccc1 77.4, Cl-Cl in ClCl (chlorine) 57.8
Formed: C-Cl in ClCc1ccccc1 (chloromethylbenzene) 71.6, C-Cl in CC#CCCCCl 85.6
ΔH = 135.2 - 157.2 = -22.0 kcal/mol